Calculated positions (pm), relaxed positions (pm), forces (nN, ±0.014) and work on the way back, half of force times distance (zJ), a distorted molecule. Atoms in the order of the SMILES, hydrogens last

NCCC(O)(O)CC(=O)O

N1: at (113.4, 116.5, 188.0); relaxed (112.0, 115.8, 187.2); force (-2.014, -1.696, -1.170); work (2)
C2: at (17.2, 180.6, 94.7); relaxed (17.5, 182.3, 95.8); force (-0.034, 1.310, 2.559); work (3)
C3: at (-61.5, 79.2, 21.6); relaxed (-62.6, 78.6, 18.6); force (-2.101, -2.308, -1.709); work (4)
C4: at (26.3, -10.1, -72.2); relaxed (23.6, -7.9, -72.7); force (-3.564, 1.750, -0.277); work (7)
O5: at (120.0, -78.8, -3.0); relaxed (122.1, -79.2, -0.5); force (2.621, -1.011, 2.811); work (6)
O6: at (85.9, 78.5, -161.4); relaxed (85.2, 80.5, -163.4); force (-0.273, 1.376, -0.249); work (2)
C7: at (-59.8, -110.8, -149.3); relaxed (-58.8, -111.4, -148.8); force (1.794, -1.116, 1.434); work (2)
C8: at (-135.1, -208.4, -61.8); relaxed (-136.4, -208.8, -62.0); force (-3.579, -0.163, -2.121); work (3)
O9: at (-252.1, -238.3, -86.0); relaxed (-251.1, -237.6, -82.4); force (3.102, 0.606, 1.091); work (4)
O10: at (-66.9, -261.3, 37.4); relaxed (-67.3, -263.7, 39.0); force (-0.793, -1.384, 1.096); work (3)
H11: at (62.2, 76.5, 265.1); relaxed (62.5, 76.9, 266.5); force (-0.083, -0.223, 0.285); work (0)
H12: at (174.6, 182.6, 226.6); relaxed (178.7, 182.2, 224.1); force (1.558, 1.647, 0.762); work (2)
H13: at (-53.6, 249.8, 146.8); relaxed (-50.9, 249.6, 148.0); force (0.972, -0.648, -0.466); work (1)
H14: at (77.2, 238.0, 27.3); relaxed (75.6, 241.7, 25.6); force (0.252, 0.642, -0.874); work (2)
H15: at (-136.3, 130.8, -42.9); relaxed (-136.7, 129.2, -43.4); force (0.796, -0.565, 0.660); work (0)
H16: at (-121.2, 11.4, 90.0); relaxed (-116.8, 13.7, 87.7); force (1.165, 1.170, -0.910); work (5)
H17: at (148.3, -21.1, 74.3); relaxed (150.1, -20.5, 73.2); force (-0.226, -0.648, -1.015); work (0)
H18: at (151.5, 30.2, -209.7); relaxed (152.6, 30.4, -210.2); force (0.805, -0.541, -0.610); work (1)
H19: at (-130.3, -62.9, -210.4); relaxed (-129.5, -61.0, -214.0); force (-1.249, 1.140, -1.326); work (3)
H20: at (9.4, -169.3, -211.3); relaxed (10.2, -169.5, -210.6); force (-0.209, 0.081, -0.038); work (0)
H21: at (20.3, -221.4, 39.0); relaxed (20.2, -220.7, 42.2); force (1.059, 0.580, 0.063); work (0)

Sum of the work: 49 zJ. Energy above the relaxed shape: 48 zJ